Calculated geometry (gas phase, Å, at the energy minimum):

26
C10H7ClN4O3S
C 2.0935 1.6659 1.2718
H 3.5295 3.5202 -1.4553
O 2.9592 2.9590 -0.9140
H -0.1562 -1.1308 2.9236
O 1.7105 3.0849 -2.7684
C -1.0805 -2.7593 -0.5986
H -2.8445 -0.5170 -1.4595
N 0.0765 0.5633 0.9326
C 0.8927 1.8080 -0.9401
C -0.2174 1.4327 -1.6734
C 1.0046 1.3486 0.3838
N -2.3189 0.2657 -1.8115
H -2.2623 0.3209 -2.8130
N 2.9332 1.8779 2.0392
H 1.2099 -2.2696 2.9750
H -0.4333 -2.8499 3.3533
C -1.1967 0.6053 -1.1148
Cl -2.3224 -3.6838 1.5598
C 1.8788 2.6808 -1.6471
C 0.1551 -2.1578 2.7547
C -0.9763 0.1927 0.2160
O 0.0359 -2.4875 1.3632
H -0.3057 1.7884 -2.6908
C -1.2109 -2.4552 0.8333
S -2.1446 -0.8765 1.0207
N -1.0095 -2.9267 -1.7406
SMILES: CO[C@](Cl)(C#N)Sc1nc(C#N)c(C(=O)O)cc1N